## Geometry and vibrations (computed, isolated molecules, Å, at the energy minimum)

### CC(=O)/C=C\N(C)CC(C)=O, C8H13NO2

24
CC(=O)/C=C\N(C)CC(C)=O C8H13NO2
C -2.4885 -0.1557 -1.6347
O -0.2614 -1.7649 -0.1872
H 0.2197 0.0503 -1.4165
C -0.2599 0.9253 -0.9910
H -0.6928 2.9771 0.8524
C 0.3032 2.8359 0.4337
H 2.2657 -0.9236 1.7253
H -3.5359 -0.1711 -1.3498
H -2.3708 0.3163 -2.6109
H -2.1060 -1.1733 -1.7023
C 0.7572 -1.8122 0.4961
O -2.1329 0.8918 0.4842
H 2.3802 -3.2227 0.6407
H 1.2431 -3.2803 1.9800
H -0.3126 1.6951 -1.7676
C 1.3235 -3.1566 0.8993
H 1.8612 1.2879 1.5958
H 0.7673 -3.9459 0.4039
H 1.0438 3.1568 1.1613
H 0.4047 3.4478 -0.4629
C -1.6881 0.5700 -0.5928
N 0.5252 1.4412 0.0992
C 1.4788 -0.6692 1.0284
C 1.2753 0.6799 0.9154

Vibrational wavenumbers, cm⁻¹: 26, 71, 79, 91, 114, 119, 126, 170, 197, 259, 289, 325, 380, 422, 456, 459, 557, 611, 625, 753, 766, 811, 823, 867, 942, 976, 992, 1000, 1045, 1075, 1109, 1149, 1189, 1210, 1229, 1271, 1340, 1373, 1388, 1396, 1446, 1454, 1463, 1475, 1477, 1486, 1488, 1490, 1522, 1547, 1632, 1718, 1787, 3025, 3036, 3042, 3046, 3105, 3112, 3124, 3140, 3152, 3154, 3161, 3163, 3181
Zero-point energy: 529 kJ/mol
Entropy at 298.15 K (vibrations below 60 cm^-1 counted as 60): 472.0 J/(mol K)
Rotational constants (GHz): 1.429, 0.898, 0.620

### CC(=O)/C=C/N(C)CC(C)C, C9H17NO

28
CC(=O)/C=C/N(C)CC(C)C C9H17NO
H 1.3965 -1.7668 0.0741
H -1.6133 0.5069 -0.0573
H -0.8703 -2.2958 -1.0714
H 1.2322 3.2426 1.8918
H -3.6341 -1.8218 -3.5379
C -1.0530 -0.4209 -0.0542
H 2.9351 2.9363 1.5620
C 0.3471 0.6584 1.6136
H 2.3698 2.1348 -0.7866
C -2.4934 -1.0664 -1.8957
C 1.4522 1.6933 -0.3992
C 0.7328 -1.6975 0.9417
N -0.0979 -0.5180 0.8925
H -3.0155 -3.0771 -2.4363
H 1.3376 -1.6698 1.8449
H 1.1934 0.8424 -1.0284
H 2.4229 0.5412 1.1207
H -1.9172 -2.2892 -3.5592
O -3.1441 -0.0316 -1.8595
H 0.5009 0.3869 2.6614
C -2.7914 -2.1296 -2.9272
H 0.1069 -2.5890 0.9659
H 2.1624 2.1913 2.9617
H -0.4608 1.3917 1.5800
H 0.6560 2.4341 -0.4981
C 2.0134 2.4807 1.9212
C 1.6248 1.2878 1.0578
C -1.3930 -1.3550 -0.9781

Vibrational wavenumbers, cm⁻¹: 40, 47, 58, 86, 113, 141, 146, 202, 223, 249, 263, 292, 302, 349, 376, 412, 442, 479, 587, 593, 626, 784, 828, 870, 916, 935, 957, 964, 974, 982, 1005, 1046, 1107, 1142, 1160, 1161, 1200, 1206, 1264, 1278, 1322, 1336, 1376, 1379, 1397, 1402, 1410, 1428, 1451, 1471, 1478, 1486, 1488, 1494, 1495, 1502, 1512, 1518, 1528, 1643, 1732, 3006, 3019, 3024, 3028, 3031, 3040, 3082, 3084, 3100, 3105, 3110, 3115, 3118, 3134, 3160, 3176, 3199
Zero-point energy: 653 kJ/mol
Entropy at 298.15 K (vibrations below 60 cm^-1 counted as 60): 486.4 J/(mol K)
Rotational constants (GHz): 2.164, 0.474, 0.433

### CC(=O)/C=C/N(C)CCCl, C7H12ClNO

22
CC(=O)/C=C/N(C)CCCl C7H12ClNO
C 0.0823 -2.3605 -1.8632
H 1.2671 0.3643 -0.8089
H -1.6546 -1.1988 0.9859
Cl -1.5470 -3.0056 -1.5243
H -0.0488 4.6857 0.2821
C 0.8729 -2.1402 -0.5865
H -0.0549 -1.4265 -2.4014
H 0.9427 -3.0741 -0.0308
C 0.3228 2.5924 0.0631
H -1.4816 3.6545 0.5182
H -0.8289 1.1690 1.2835
C -0.6412 -1.4611 1.2967
C 0.5327 0.1785 -0.0324
H -0.6039 -2.5298 1.4841
C -0.4102 3.7501 0.6968
H -0.2587 3.7401 1.7767
H -0.4078 -0.9283 2.2191
H 1.8851 -1.8483 -0.8759
N 0.3343 -1.1200 0.2839
H 0.5828 -3.0815 -2.5042
O 1.1802 2.7816 -0.7869
C -0.0653 1.2583 0.5246

Vibrational wavenumbers, cm⁻¹: 29, 47, 93, 98, 124, 133, 154, 210, 245, 283, 349, 363, 448, 483, 559, 590, 608, 693, 794, 817, 925, 954, 960, 990, 1003, 1046, 1054, 1123, 1151, 1190, 1202, 1258, 1272, 1326, 1336, 1380, 1392, 1417, 1447, 1468, 1476, 1483, 1486, 1486, 1491, 1528, 1648, 1736, 3023, 3040, 3042, 3084, 3086, 3108, 3110, 3150, 3151, 3162, 3164, 3201
Zero-point energy: 483 kJ/mol
Entropy at 298.15 K (vibrations below 60 cm^-1 counted as 60): 456.6 J/(mol K)
Rotational constants (GHz): 2.228, 0.451, 0.439

### CC(=O)/C=C/N(C)CCc1ccccc1, C13H17NO

32
CC(=O)/C=C/N(C)CCc1ccccc1 C13H17NO
H 2.7671 0.5774 -0.9288
H -1.5582 2.1846 -1.9633
C -2.6208 1.2137 1.1016
C 2.9848 -0.2607 -0.2587
H 1.8713 1.9280 1.2613
H 3.3833 -1.0778 -0.8583
H -0.1029 -1.4290 0.3574
C -1.6661 -2.3404 -1.4279
H -1.3484 0.8705 2.7928
C -0.2129 1.4755 1.0736
C 1.1153 1.3183 1.7589
O -0.4189 -2.2424 -3.4466
H -2.0441 -1.4335 -0.9535
N 1.8112 -0.7037 0.4577
H 0.6152 2.0921 -0.8056
H -3.6387 1.6218 -0.7458
C -2.6853 1.5827 -0.2387
C -1.5174 1.9027 -0.9208
C -1.3927 1.1594 1.7496
C 0.7492 -1.4886 -1.5743
H 3.7427 0.0468 0.4577
C 0.7707 -1.2208 -0.2470
C -0.2916 1.8515 -0.2653
H 1.5882 -1.2684 -2.2186
H 2.4906 -0.2400 2.3555
H 1.0507 1.6633 2.7929
H -3.5254 0.9700 1.6409
C 1.5722 -0.1472 1.7736
C -0.4228 -2.0402 -2.2404
H -1.4558 -3.0678 -0.6436
H -2.4211 -2.7409 -2.0970
H 0.8106 -0.7570 2.2609

Vibrational wavenumbers, cm⁻¹: 23, 37, 49, 67, 91, 124, 148, 155, 172, 206, 248, 286, 344, 356, 394, 410, 430, 482, 502, 526, 575, 585, 601, 628, 711, 762, 779, 819, 826, 853, 858, 919, 952, 962, 982, 987, 1006, 1019, 1021, 1046, 1046, 1050, 1098, 1112, 1145, 1173, 1189, 1199, 1232, 1240, 1256, 1281, 1330, 1335, 1354, 1367, 1385, 1391, 1400, 1438, 1465, 1483, 1485, 1488, 1492, 1494, 1494, 1526, 1534, 1633, 1654, 1678, 1706, 3003, 3038, 3038, 3044, 3086, 3087, 3100, 3109, 3135, 3157, 3163, 3172, 3185, 3187, 3197, 3202, 3209
Zero-point energy: 719 kJ/mol
Entropy at 298.15 K (vibrations below 60 cm^-1 counted as 60): 516.7 J/(mol K)
Rotational constants (GHz): 0.685, 0.531, 0.359